# Bonds broken and formed (calculated, gas phase, 298.15 K, bond dissociation enthalpies in kcal/mol, ±0.6 kcal/mol)

Cc1ccc2cc(C(C)(C)C)oc2c1 + CCl -> C + Cc1ccc2c(Cl)c(C(C)(C)C)oc2c1: ΔH -1.1 kcal/mol
  broken: H-C in Cc1ccc2cc(C(C)(C)C)oc2c1 119.6, C-Cl in CCl 83.6
  formed: H-C in C 104.7, C-Cl in Cc1ccc2c(Cl)c(C(C)(C)C)oc2c1 99.6